# Calculated geometry and vibrations of O=C[C@@H]1CCC[C@H](NO)C1, C7H13NO2 (isolated molecules, Å, at the energy minimum)

23
O=C[C@@H]1CCC[C@H](NO)C1
O 2.4372 0.4180 2.6687
C 2.3439 0.3481 1.4674
C 1.0841 0.6044 0.6864
C -0.1055 0.9399 1.5716
C -1.3538 1.1751 0.7283
C -1.6463 -0.0184 -0.1763
C -0.4478 -0.3375 -1.0587
N -0.7661 -1.5149 -1.8598
O 0.2060 -1.5935 -2.9193
C 0.7865 -0.6001 -0.2114
H 3.2223 0.0686 0.8543
H 1.3080 1.4567 0.0298
H -0.2730 0.1076 2.2596
H 0.1188 1.8103 2.1875
H -1.2131 2.0684 0.1131
H -2.2105 1.3695 1.3737
H -1.8740 -0.8974 0.4325
H -2.5231 0.1831 -0.7967
H -0.2452 0.5205 -1.7146
H -1.6300 -1.3205 -2.3567
H 0.5446 -2.4863 -2.8287
H 1.6374 -0.8190 -0.8582
H 0.5996 -1.4826 0.4075

Harmonic vibrations (cm^-1): 70, 101, 133, 160, 206, 249, 273, 334, 357, 383, 426, 471, 490, 532, 699, 796, 848, 860, 888, 913, 931, 962, 970, 1030, 1048, 1071, 1088, 1115, 1141, 1180, 1201, 1237, 1264, 1291, 1296, 1325, 1336, 1344, 1365, 1383, 1393, 1404, 1418, 1426, 1489, 1491, 1495, 1501, 1512, 1778, 2906, 2974, 2985, 3026, 3026, 3029, 3043, 3072, 3087, 3089, 3099, 3471, 3838
Zero-point energy: 528 kJ/mol
Entropy at 298.15 K (vibrations below 60 cm^-1 counted as 60): 409.5 J/(mol K)
Rotational constants (GHz): 2.135, 0.831, 0.633